Calculated tautomers (gas phase, 298.15 K, machine-learned potential, ±0.02 eV)

tautomer A: tautomer B; ΔH (A to B) (eV); ΔG (A to B) (eV); B at equilibrium (%)
C=CC=C(O)N(C)CC(=O)O: C=CCC(=O)N(C)CC(=O)O; -0.791; -0.806; >99
C=CC=C(O)N(C)C=C(O)O: C=CCC(=O)N(C)CC(=O)O; -1.718; -1.715; >99
C=CCC(=O)N(C)C=C(O)O: C=CCC(=O)N(C)CC(=O)O; -0.862; -0.854; >99
C=CC=C(O)N(C)CC(C)(C)C: C=CCC(=O)N(C)CC(C)(C)C; -0.807; -0.835; >99
C=CC=C(O)N(C)C=C(C)O: C=CCC(=O)N(C)CC(C)=O; -1.154; -1.169; >99
C=CCC(=O)N(C)CC(=C)O: C=CCC(=O)N(C)CC(C)=O; -0.370; -0.407; >99
C=CC=C(O)N(C)CC(=C)O: C=CCC(=O)N(C)CC(C)=O; -1.309; -1.339; >99
C=CC=C(O)N(C)CC(C)=O: C=CCC(=O)N(C)CC(C)=O; -0.788; -0.812; >99
C=CC=C(O)N(C)CC(N)=O: C=CCC(=O)N(C)CC(N)=O; -0.829; -0.836; >99
C=CC=C(O)N(C)C=C(N)O: C=CCC(=O)N(C)CC(N)=O; -1.782; -1.796; >99
C=CC=C(O)N(C)CC(=N)O: C=CCC(=O)N(C)CC(N)=O; -1.415; -1.448; >99
C=CCC(=O)N(C)CC(=N)O: C=CCC(=O)N(C)CC(N)=O; -0.593; -0.600; >99
C=CC=C(O)N(C)CCC: C=CCC(=O)N(C)CCC; -0.779; -0.783; >99
C=CC=C(O)N(C)CCN: C=CCC(=O)N(C)CCN; -0.626; -0.658; >99
C=CC=C(O)N(C)CCO: C=CCC(=O)N(C)CCO; -0.751; -0.773; >99
C=CC=C(O)N(C)CCc1ccccc1: C=CCC(=O)N(C)CCc1ccccc1; -0.792; -0.822; >99
C=CC=C(O)N(C)CN(C)C: C=CCC(=O)N(C)CN(C)C; -0.600; -0.653; >99
C=CC=C(O)N(C)COC: C=CCC(=O)N(C)COC; -0.722; -0.759; >99
C=CC=C(O)N(C)COC(C)=O: C=CCC(=O)N(C)COC(C)=O; -0.693; -0.740; >99
C=CC=C(O)N(C)COC(=C)O: C=CCC(=O)N(C)COC(C)=O; -1.832; -1.898; >99
C=CCC(=O)N(C)COC(=C)O: C=CCC(=O)N(C)COC(C)=O; -1.055; -1.124; >99
C=CC=C(O)N(C)CS: C=CCC(=O)N(C)CS; -0.769; -0.758; >99